Computed vibrations (gas phase, harmonic)

Cc1ccc([C@H]2C=C[C@H](N)C=C2)cc1, C13H15N:

Vibrational wavenumbers, cm⁻¹: 24, 34, 37, 73, 128, 170, 232, 264, 300, 325, 356, 384, 414, 462, 478, 521, 543, 576, 645, 651, 723, 728, 760, 806, 830, 839, 851, 874, 896, 924, 959, 970, 984, 990, 1003, 1009, 1026, 1040, 1065, 1092, 1128, 1128, 1181, 1190, 1200, 1215, 1221, 1240, 1261, 1329, 1344, 1354, 1363, 1390, 1414, 1417, 1441, 1450, 1497, 1502, 1551, 1624, 1654, 1663, 1682, 1726, 3004, 3010, 3038, 3104, 3126, 3143, 3158, 3163, 3166, 3167, 3180, 3182, 3183, 3483, 3573
Zero-point energy: 651.0 kJ/mol
Entropy at 298.15 K (vibrations below 60 cm^-1 counted as 60): 471.6 J/(mol K)
Rotational constants (GHz): 2.171, 0.322, 0.314

OCC[C@@H](O)c1nnc(CCC/C=C\c2ccncc2)o1, C15H19N3O3:

Vibrational wavenumbers, cm⁻¹: 24, 34, 43, 53, 65, 83, 116, 129, 141, 160, 179, 184, 197, 216, 254, 264, 281, 299, 327, 356, 369, 392, 419, 440, 490, 537, 570, 612, 655, 671, 674, 678, 709, 722, 737, 768, 776, 803, 814, 845, 875, 881, 894, 924, 929, 987, 989, 1003, 1006, 1008, 1017, 1039, 1052, 1064, 1075, 1089, 1094, 1099, 1103, 1113, 1128, 1182, 1199, 1206, 1219, 1226, 1242, 1258, 1272, 1294, 1296, 1304, 1326, 1342, 1355, 1363, 1373, 1388, 1414, 1430, 1437, 1450, 1470, 1476, 1486, 1490, 1491, 1503, 1523, 1534, 1595, 1612, 1640, 1650, 1696, 3000, 3039, 3045, 3050, 3050, 3063, 3085, 3097, 3107, 3118, 3132, 3144, 3161, 3175, 3177, 3194, 3212, 3630, 3785
Zero-point energy: 870.0 kJ/mol
Entropy at 298.15 K (vibrations below 60 cm^-1 counted as 60): 600.9 J/(mol K)
Rotational constants (GHz): 0.449, 0.261, 0.189

CC(=O)[C@@H]1CC(=O)N(N(C)C)C1, C8H14N2O2:

Vibrational wavenumbers, cm⁻¹: 22, 49, 89, 102, 114, 146, 161, 216, 234, 240, 275, 300, 380, 419, 453, 473, 535, 576, 609, 632, 664, 757, 846, 913, 923, 958, 972, 1024, 1046, 1064, 1090, 1116, 1138, 1178, 1189, 1204, 1236, 1246, 1263, 1276, 1291, 1315, 1320, 1384, 1408, 1434, 1436, 1460, 1473, 1478, 1484, 1486, 1496, 1515, 1529, 1540, 1765, 1772, 3023, 3026, 3041, 3045, 3049, 3053, 3105, 3106, 3114, 3119, 3131, 3135, 3136, 3166
Zero-point energy: 580.0 kJ/mol
Entropy at 298.15 K (vibrations below 60 cm^-1 counted as 60): 471.8 J/(mol K)
Rotational constants (GHz): 1.988, 0.537, 0.476

C=CNS(=O)(=O)c1ccncc1S(=O)(=O)c1cccc(Cl)c1, C13H11ClN2O4S2:

Vibrational wavenumbers, cm⁻¹: 15, 31, 42, 55, 67, 104, 127, 129, 154, 174, 198, 207, 212, 237, 266, 276, 300, 319, 326, 358, 385, 390, 418, 427, 447, 462, 506, 516, 528, 579, 593, 596, 627, 674, 680, 688, 703, 735, 751, 772, 804, 816, 871, 882, 889, 894, 941, 973, 1003, 1006, 1014, 1016, 1020, 1052, 1100, 1103, 1109, 1135, 1152, 1185, 1193, 1202, 1213, 1222, 1248, 1296, 1300, 1328, 1334, 1367, 1381, 1427, 1432, 1445, 1490, 1492, 1502, 1587, 1605, 1624, 1627, 1697, 3164, 3186, 3202, 3208, 3209, 3218, 3221, 3226, 3239, 3267, 3489
Zero-point energy: 608.2 kJ/mol
Entropy at 298.15 K (vibrations below 60 cm^-1 counted as 60): 605.7 J/(mol K)
Rotational constants (GHz): 0.383, 0.163, 0.149

C[C@@H](C[Si](C)(C)[C@@H]1C[C@@H]2CNCC[C@H]21)[C@@]12CCCN[C@H]1CCC2, C20H38N2Si:

Vibrational wavenumbers, cm⁻¹: 12, 40, 52, 53, 77, 82, 103, 140, 145, 153, 157, 176, 185, 188, 207, 213, 231, 243, 252, 256, 280, 292, 303, 324, 336, 351, 358, 405, 423, 430, 439, 453, 483, 503, 511, 514, 568, 574, 608, 630, 655, 687, 708, 711, 719, 740, 750, 771, 777, 799, 812, 817, 842, 842, 855, 859, 866, 892, 902, 905, 912, 927, 933, 948, 963, 977, 978, 988, 996, 1004, 1025, 1038, 1050, 1056, 1086, 1101, 1104, 1109, 1112, 1119, 1130, 1137, 1155, 1164, 1167, 1178, 1181, 1208, 1215, 1220, 1224, 1232, 1233, 1247, 1250, 1256, 1267, 1280, 1283, 1288, 1289, 1297, 1304, 1305, 1322, 1326, 1335, 1343, 1350, 1356, 1358, 1365, 1378, 1379, 1382, 1410, 1412, 1414, 1423, 1438, 1446, 1461, 1463, 1469, 1474, 1475, 1480, 1490, 1490, 1494, 1495, 1495, 1499, 1503, 1506, 1509, 1510, 1527, 1530, 2869, 2940, 2987, 2998, 3003, 3010, 3016, 3020, 3022, 3022, 3022, 3031, 3034, 3040, 3042, 3051, 3053, 3061, 3067, 3073, 3074, 3085, 3085, 3087, 3087, 3092, 3094, 3100, 3101, 3105, 3109, 3109, 3112, 3113, 3116, 3137, 3502, 3508
Zero-point energy: 1464.7 kJ/mol
Entropy at 298.15 K (vibrations below 60 cm^-1 counted as 60): 675.4 J/(mol K)
Rotational constants (GHz): 0.277, 0.226, 0.172

C[C@@H](C[Si](C)(C)[C@@H]1C[C@H]2CNCC[C@H]21)[C@]12CCCN[C@@H]1CCC2, C20H38N2Si:

Vibrational wavenumbers, cm⁻¹: 23, 39, 41, 61, 66, 71, 99, 122, 142, 144, 156, 157, 161, 179, 191, 203, 214, 228, 237, 254, 272, 293, 311, 319, 341, 351, 365, 392, 406, 420, 439, 459, 484, 489, 517, 567, 585, 612, 615, 637, 663, 685, 694, 714, 718, 738, 756, 773, 777, 810, 812, 821, 839, 852, 856, 866, 892, 896, 903, 904, 914, 924, 928, 959, 975, 977, 981, 982, 1011, 1016, 1031, 1039, 1046, 1059, 1066, 1085, 1087, 1104, 1109, 1110, 1128, 1144, 1153, 1164, 1174, 1182, 1198, 1204, 1206, 1219, 1222, 1230, 1234, 1246, 1256, 1258, 1262, 1280, 1283, 1285, 1289, 1293, 1294, 1301, 1310, 1326, 1329, 1337, 1339, 1346, 1354, 1369, 1372, 1381, 1392, 1396, 1405, 1414, 1417, 1424, 1452, 1460, 1463, 1468, 1473, 1473, 1476, 1492, 1494, 1497, 1498, 1499, 1500, 1507, 1511, 1517, 1522, 1528, 1539, 2862, 2936, 2938, 2973, 3006, 3016, 3021, 3022, 3023, 3023, 3040, 3041, 3042, 3046, 3051, 3055, 3056, 3059, 3068, 3070, 3073, 3080, 3081, 3082, 3083, 3092, 3094, 3099, 3100, 3102, 3107, 3107, 3108, 3114, 3129, 3143, 3510, 3554
Zero-point energy: 1464.4 kJ/mol
Entropy at 298.15 K (vibrations below 60 cm^-1 counted as 60): 685.2 J/(mol K)
Rotational constants (GHz): 0.339, 0.176, 0.143